Isomers (calculated, isolated molecules, 298.15 K)

C6H10BClO5S (±0.2 kcal/mol)

isomer: relative enthalpy (kcal/mol)
O=C(CO)[C@H]1OC[C@H](Cl)[C@@H](B(O)O)S1: 2.7
O=C(CO)[C@H]1OC[C@@H](Cl)[C@@H](B(O)O)S1: 1.2
O=C(CO)[C@H]1OC[C@H](Cl)[C@H](B(O)O)S1: 1.0
O=C(CO)[C@H]1OC[C@@H](Cl)[C@H](B(O)O)S1: 0.0

C6H9F3N2O3 (±0.6 kcal/mol)

CO/C(CC(N)=O)=N/COC(F)(F)F: 14.7
CC(=O)NCN(C=O)COC(F)(F)F: 0.0